Proton affinities (computed, isolated molecules, 298.15 K, from a machine-learned potential, ±2 kJ/mol)

CC(C)C1CN(CN)CCO1:

| ion formed | atom | proton affinity (kJ/mol) |
| --- | --- | --- |
| CC(C)C1C[NH+](CN)CCO1 | N | 970 |

Nc1cc(C2CC2)[nH]n1:

| ion formed | atom | proton affinity (kJ/mol) |
| --- | --- | --- |
| Nc1cc(C2CC2)[nH][nH+]1 | N | 953 |
| [NH3+]c1cc(C2CC2)[nH]n1 | N | 897 |

O=C1OC([N+](=O)[O-])CC1[N+](=O)[O-]:

| ion formed | atom | proton affinity (kJ/mol) |
| --- | --- | --- |
| O=[N+]([O-])C1CC([N+](=O)[O-])C(=[OH+])O1 | O | 750 |
| O=C1[OH+]C([N+](=O)[O-])CC1[N+](=O)[O-] | O | 671 |

C=CCCCCSC:

| ion formed | atom | proton affinity (kJ/mol) |
| --- | --- | --- |
| C=CCCCC[SH+]C | S | 857 |

CN(C)c1cccc(C(=O)OCC(N)=O)c1:

| ion formed | atom | proton affinity (kJ/mol) |
| --- | --- | --- |
| C[NH+](C)c1cccc(C(=O)OCC(N)=O)c1 | N | 939 |
| CN(C)c1cccc(C(=[OH+])OCC(N)=O)c1 | O | 914 |
| CN(C)c1cccc(C(=O)OCC(N)=[OH+])c1 | O | 913 |

CN(c1ccc2ccccc2c1)c1nccs1:

| ion formed | atom | proton affinity (kJ/mol) |
| --- | --- | --- |
| CN(c1ccc2ccccc2c1)c1[nH+]ccs1 | N | 980 |
| C[NH+](c1ccc2ccccc2c1)c1nccs1 | N | 900 |